## Computed binding of pairs of molecules (gas phase, best geometry found, against the relaxed molecules far apart, from a machine-learned potential, ±0.4 kJ/mol)

pair: binding energy (kJ/mol) | closest contact
OO (hydrogen peroxide) with [H][H] (hydrogen): 5 | H···H 2.13 Å
C#CCCF with C#N (hydrogen cyanide): 14 | F···H 2.07 Å
ClCBr with F (hydrogen fluoride): 16 | H···H 2.43 Å
C/N=C/[SiH3] with S (hydrogen sulfide): 18 | N···H 2.20 Å
C[Si](C)(C)CN with CBr (bromomethane): 19 | N···H 2.42 Å
CCO (ethanol) with C1=CCC=C1 (cyclopentadiene): 19 | H···C 2.41 Å
C#COC(C)=O with Br (hydrogen bromide): 20 | O···H 2.11 Å
N[C@@H]1C[C@@H]1Cl with CC(C)=O (acetone): 23 | H···O 2.53 Å
Oc1cccs1 with O (water): 33 | H···O 1.82 Å
CNC(C)=O (N-methylacetamide) with NN (hydrazine): 34 | H···N 1.99 Å
[SH-] (hydrosulfide) with c1ccncc1 (pyridine): 48 | S···H 2.72 Å
CC[C@@H](C)N with F (hydrogen fluoride): 55 | N···H 1.65 Å